Geometry, computed (isolated molecules, Å, at the energy minimum):

28
C8H13BN2O3S
N 3.786 -2.283 2.057
N 1.844 0.714 0.008
H -3.137 -1.254 -1.575
C -0.199 -0.023 1.052
S 1.038 -1.785 -0.405
C 0.644 -0.716 2.103
C -0.250 0.501 -1.397
O -0.517 1.300 1.416
H 1.426 -0.040 2.434
B -1.378 -0.512 -1.873
H -1.121 -0.586 0.870
O -1.266 -1.268 -3.005
H 0.046 -1.019 2.960
H 0.416 0.674 -2.250
H -2.337 1.258 0.444
H 0.747 -2.865 1.704
H -1.554 2.230 -1.652
H 0.009 2.607 -0.956
H -1.641 2.854 0.785
C -0.800 1.875 -0.947
H 2.433 0.729 -0.814
C 2.679 -2.126 1.762
H -0.426 -1.177 -3.453
C -1.416 1.845 0.448
H 1.627 1.665 0.281
O -2.544 -0.613 -1.175
C 1.270 -1.955 1.418
C 0.622 -0.030 -0.240
SMILES: N#C[C@H]1C[C@H]2OCC[C@H](B(O)O)[C@]2(N)S1

28
C8H13BN2O3S
H -2.117 -0.137 0.490
H 2.964 -0.324 0.249
H -0.686 -1.352 -1.918
C 0.613 0.719 0.517
H -1.656 -3.063 -0.185
O -0.931 0.623 -1.919
C -1.489 -2.199 0.457
C -0.893 1.823 -1.148
H 1.672 -1.630 -1.609
H 1.236 2.055 -1.097
C -1.941 -0.916 -0.248
O 1.911 1.686 2.440
C 0.411 1.947 -0.388
S 0.323 -2.040 0.746
H -1.019 2.625 -1.872
H -2.862 -1.082 -0.803
N -2.769 -2.605 2.701
H 1.738 -0.015 -1.839
C -2.193 -2.429 1.714
O 3.098 0.186 1.067
H 2.762 1.733 2.882
H -1.738 1.854 -0.453
C 0.501 -0.563 -0.321
H -0.212 0.716 1.235
B 1.951 0.837 1.373
C -0.783 -0.561 -1.169
N 1.712 -0.739 -1.128
H 0.397 2.850 0.224
SMILES: N#C[C@H]1C[C@H]2OCC[C@H](B(O)O)[C@@]2(N)S1